# Conformers (computed, isolated molecules, atoms numbered as in the SMILES, hydrogens last, ±0.1 kcal/mol)

## CC(=O)[C@]1([C@@H](O)c2nnn[nH]2)NCC[C@@H]2CCS[C@H]21

conformer: shape | relative energy (kcal/mol)
1: C1-C2-C4-C5 -37°; C2-C4-C5-O6 -179°; C4-C5-O6-H24 -177°; C4-C5-C7-N8 145°; C2 on C4 equatorial; C5 on C4 axial; C16 on C15 equatorial; S18 on C19 equatorial; hydrogen bond N11-H···N12 2.15 Å; hydrogen bond N12-H···O3 2.06 Å | 0.00
2: C1-C2-C4-C5 -89°; C2-C4-C5-O6 54°; C4-C5-O6-H24 81°; C4-C5-C7-N8 -113°; hydrogen bond N12-H···O3 2.12 Å | 2.33
3: C1-C2-C4-C5 -65°; C2-C4-C5-O6 -163°; C4-C5-O6-H24 31°; C4-C5-C7-N8 58°; hydrogen bond O6-H···N12 1.95 Å | 2.66

## C#C[C@H]1N[C@H](CN)N(C)[C@@H](S(=O)(=O)N[C@H]2CCCCO2)[C@@H]1F

1: N4-C5-C6-N7 62°; C5-C6-N7-H29 -60°; N8-C10-S11-O12 97°; C10-S11-N14-C15 -59°; S11-N14-C15-C16 -64°; hydrogen bond N4-H···O12 2.24 Å | 0.00
2: N4-C5-C6-N7 179°; C5-C6-N7-H29 -178°; N8-C10-S11-O12 89°; C10-S11-N14-C15 77°; S11-N14-C15-C16 165° | 1.65
3: N4-C5-C6-N7 -180°; C5-C6-N7-H29 54°; N8-C10-S11-O12 91°; C10-S11-N14-C15 79°; S11-N14-C15-C16 168° | 2.07
4: N4-C5-C6-N7 140°; C5-C6-N7-H29 58°; N8-C10-S11-O12 164°; C10-S11-N14-C15 85°; S11-N14-C15-C16 149°; hydrogen bond N4-H···O20 2.19 Å | 4.51
5: N4-C5-C6-N7 172°; C5-C6-N7-H29 -67°; N8-C10-S11-O12 -69°; C10-S11-N14-C15 -107°; S11-N14-C15-C16 157°; C2 on C3 equatorial; C6 on C5 axial; C9 on N8 equatorial; S11 on C10 equatorial; F22 on C21 equatorial; N14 on C15 equatorial | 7.49

## C=CC[C@H](O)CCl

1: C1-C2-C3-C4 -119°; C2-C3-C4-O5 -172°; C3-C4-O5-H14 -175°; C3-C4-C6-Cl7 -180° | 0.00
2: C1-C2-C3-C4 122°; C2-C3-C4-O5 63°; C3-C4-O5-H14 -176°; C3-C4-C6-Cl7 -179° | 0.13
3: C1-C2-C3-C4 -120°; C2-C3-C4-O5 -63°; C3-C4-O5-H14 -177°; C3-C4-C6-Cl7 179° | 0.18
4: C1-C2-C3-C4 -115°; C2-C3-C4-O5 -173°; C3-C4-O5-H14 -71°; C3-C4-C6-Cl7 65° | 0.19
5: C1-C2-C3-C4 -100°; C2-C3-C4-O5 63°; C3-C4-O5-H14 -43°; C3-C4-C6-Cl7 -60° | 0.55

16
C=CC[C@H](O)CCl conformer 1, 0.00 kcal/mol
C 1.1522 -1.9269 1.0975
C 1.2877 -0.9348 0.2190
C 0.7965 0.4611 0.4388
C -0.2312 0.8970 -0.5970
O -0.4607 2.2755 -0.3881
C -1.5114 0.1016 -0.4507
Cl -2.7024 0.6164 -1.6837
H 0.6659 -1.7667 2.0510
H 1.5294 -2.9179 0.8919
H 1.7835 -1.1310 -0.7264
H 0.3636 0.5622 1.4357
H 1.6258 1.1676 0.3718
H 0.1710 0.7267 -1.6025
H -1.1661 2.5468 -0.9833
H -1.9643 0.2827 0.5207
H -1.3395 -0.9604 -0.5947

16
C=CC[C@H](O)CCl conformer 2, 0.13 kcal/mol
C -0.6899 -2.1828 -0.8679
C -0.8003 -0.8562 -0.9185
C -1.0489 0.0080 0.2787
C 0.0277 1.0654 0.4976
O 0.0126 1.9205 -0.6290
C 1.3891 0.4264 0.6818
Cl 2.6246 1.6885 0.9731
H -0.5162 -2.7677 -1.7594
H -0.7813 -2.7193 0.0680
H -0.7074 -0.3446 -1.8686
H -1.9939 0.5413 0.1593
H -1.1289 -0.6094 1.1753
H -0.2136 1.6311 1.4035
H 0.7336 2.5489 -0.5267
H 1.4014 -0.2362 1.5428
H 1.6913 -0.1139 -0.2098

16
C=CC[C@H](O)CCl conformer 3, 0.18 kcal/mol
C 0.4530 -1.8923 1.9843
C 0.4840 -0.6373 1.5390
C -0.4922 -0.0786 0.5519
C 0.1938 0.4182 -0.7129
O 1.0477 1.4786 -0.3317
C -0.8398 0.8837 -1.7178
Cl -0.0378 1.4947 -3.1959
H -0.3071 -2.5881 1.6528
H 1.1826 -2.2554 2.6932
H 1.2557 0.0401 1.8819
H -1.0228 0.7701 0.9918
H -1.2293 -0.8400 0.2897
H 0.7752 -0.3971 -1.1568
H 1.4524 1.8302 -1.1299
H -1.4268 1.7050 -1.3155
H -1.4887 0.0683 -2.0243

16
C=CC[C@H](O)CCl conformer 4, 0.19 kcal/mol
C 0.2681 2.3730 0.0030
C 0.4590 1.2973 -0.7595
C -0.4989 0.1515 -0.8533
C 0.0825 -1.1498 -0.3035
O -0.7730 -2.2450 -0.5580
C 0.4474 -1.0707 1.1675
Cl -1.0120 -0.8190 2.1759
H 0.9923 3.1738 0.0403
H -0.6248 2.4784 0.6055
H 1.3670 1.2230 -1.3498
H -1.4182 0.3881 -0.3150
H -0.7637 -0.0373 -1.8946
H 1.0104 -1.3763 -0.8352
H -1.5417 -2.1460 0.0124
H 1.1142 -0.2373 1.3661
H 0.8916 -2.0037 1.4983

## CC(=S)OCc1ccco1

1: C1-C2-O4-C5 179°; C2-O4-C5-C6 -86°; O4-C5-C6-C7 101° | 0.00
2: C1-C2-O4-C5 -180°; C2-O4-C5-C6 178°; O4-C5-C6-C7 107° | 0.00
3: C1-C2-O4-C5 179°; C2-O4-C5-C6 -78°; O4-C5-C6-C7 -31° | 1.79
4: C1-C2-O4-C5 -12°; C2-O4-C5-C6 -77°; O4-C5-C6-C7 -12° | 7.89
5: C1-C2-O4-C5 -9°; C2-O4-C5-C6 -82°; O4-C5-C6-C7 116° | 8.21

18
CC(=S)OCc1ccco1 conformer 1, 0.00 kcal/mol
C 3.0352 -0.7562 0.7217
C 1.9992 0.2108 0.2393
S 1.7985 1.7203 0.8246
O 1.2901 -0.3558 -0.7372
C 0.2077 0.3862 -1.3402
C -1.0549 0.2227 -0.5912
C -1.7188 0.9979 0.3040
C -2.8891 0.2661 0.6790
C -2.8402 -0.8968 -0.0154
O -1.7329 -0.9444 -0.7982
H 3.6695 -1.0483 -0.1146
H 2.5416 -1.6555 1.0895
H 3.6340 -0.3122 1.5074
H 0.1187 -0.0430 -2.3339
H 0.4824 1.4360 -1.3959
H -1.3966 1.9609 0.6569
H -3.6569 0.5637 1.3699
H -3.4874 -1.7523 -0.0658

18
CC(=S)OCc1ccco1 conformer 2, 0.00 kcal/mol
C 1.2859 -3.0696 0.5697
C 1.6847 -1.6269 0.5995
S 3.1650 -1.0723 1.0005
O 0.6436 -0.8684 0.2589
C 0.8344 0.5587 0.2247
C -0.4304 1.1782 -0.2118
C -1.3841 1.8844 0.4454
C -2.3756 2.2243 -0.5289
C -1.9426 1.6954 -1.6985
O -0.7563 1.0571 -1.5287
H 0.8585 -3.3072 -0.4036
H 2.1415 -3.7026 0.7703
H 0.5145 -3.2410 1.3200
H 1.1060 0.9072 1.2194
H 1.6557 0.7816 -0.4554
H -1.3792 2.1298 1.4926
H -3.2807 2.7844 -0.3785
H -2.3408 1.6868 -2.6957

18
CC(=S)OCc1ccco1 conformer 3, 1.79 kcal/mol
C -1.7566 2.1547 -1.5036
C -0.6020 1.7204 -0.6566
S 0.9649 1.9926 -0.9977
O -1.0633 1.0809 0.4265
C -0.1149 0.5572 1.3612
C 0.4844 -0.7070 0.8545
C 0.0223 -1.7022 0.0590
C 1.0970 -2.6424 -0.0610
C 2.1156 -2.1449 0.6789
O 1.7602 -0.9597 1.2459
H -1.4023 2.6497 -2.3996
H -2.3898 2.8312 -0.9300
H -2.3584 1.2859 -1.7686
H -0.6964 0.3970 2.2662
H 0.6738 1.2844 1.5482
H -0.9516 -1.7520 -0.3941
H 1.1074 -3.5582 -0.6240
H 3.1098 -2.4877 0.8948

18
CC(=S)OCc1ccco1 conformer 4, 7.89 kcal/mol
C -0.6489 2.0576 -0.8254
C -1.8215 1.2383 -0.3739
S -3.2399 1.1834 -1.1631
O -1.6956 0.5359 0.7676
C -0.4160 0.3792 1.3774
C 0.3766 -0.6485 0.6479
C 0.0548 -1.5660 -0.2949
C 1.2740 -2.2601 -0.5964
C 2.2280 -1.7085 0.1883
O 1.6988 -0.7135 0.9576
H 0.2304 1.4306 -0.9751
H -0.4040 2.8132 -0.0771
H -0.9042 2.5506 -1.7549
H -0.6337 0.0605 2.3946
H 0.1309 1.3204 1.4262
H -0.9223 -1.7235 -0.7162
H 1.4143 -3.0598 -1.3009
H 3.2782 -1.8900 0.3180